Proton affinities of CC(C)C(C#N)NC(=O)c1ccccc1 (calculated, gas phase, 298.15 K, from a machine-learned potential, ±3 kJ/mol)

| ion formed | atom | proton affinity (kJ/mol) |
| --- | --- | --- |
| CC(C)C(C#N)NC(=[OH+])c1ccccc1 | O | 879 |